Computed heats of reaction (isolated molecules, 298.15 K, machine-learned potential, ±0.9 kcal/mol)

reaction: ΔH (kcal/mol) | Gibbs energy of reaction (kcal/mol) | log10 K
CC(=O)O + COS(=O)(=O)c1cccc(O)c1 = COS(=O)(=O)c1cccc(OC(C)=O)c1 + O: 1.7 | 3.2 | -2.3
CC(=O)Oc1cccc(S(=O)(=O)OCCl)c1 + Cl = COS(=O)(=O)c1cccc(OC(C)=O)c1 + ClCl: 24.6 | 23.9 | -17.5
CC(=O)Oc1cccc(S(=O)(=O)O)c1 + CO = COS(=O)(=O)c1cccc(OC(C)=O)c1 + O: -6.1 | -4.5 | 3.3
CC + COS(=O)(=O)c1cccc(OC=O)c1 = COS(=O)(=O)c1cccc(OC(C)=O)c1 + C: -11.4 | -10.8 | 8.0
COS(=O)(=O)c1cccc(OC(C)=O)c1[N+](=O)[O-] + O = COS(=O)(=O)c1cccc(OC(C)=O)c1 + O[N+](=O)[O-]: 18.2 | 16.8 | -12.3
COS(=O)(=O)c1cc(OC(C)=O)cc([N+](=O)[O-])c1 + O = COS(=O)(=O)c1cccc(OC(C)=O)c1 + O[N+](=O)[O-]: 26.7 | 25.4 | -18.6
COS(=O)(=O)c1cccc(OC(=O)CCl)c1 + Cl = COS(=O)(=O)c1cccc(OC(C)=O)c1 + ClCl: 21.5 | 20.8 | -15.2
COS(=O)(=O)c1cc(OC(C)=O)ccc1Cl + Cl = COS(=O)(=O)c1cccc(OC(C)=O)c1 + ClCl: 24.2 | 23.7 | -17.4
O=S(=O)(OCCl)c1cccc(OC(F)(F)F)c1 + Cl = COS(=O)(=O)c1cccc(OC(F)(F)F)c1 + ClCl: 24.7 | 24.5 | -18.0
CO + O=S(=O)(O)c1cccc(OC(F)(F)F)c1 = COS(=O)(=O)c1cccc(OC(F)(F)F)c1 + O: -5.4 | -3.9 | 2.8
COS(=O)(=O)c1cccc(OC(F)(F)F)c1Cl + Cl = COS(=O)(=O)c1cccc(OC(F)(F)F)c1 + ClCl: 23.2 | 22.5 | -16.5
COS(=O)(=O)c1cc(OC(F)(F)F)cc([N+](=O)[O-])c1 + O = COS(=O)(=O)c1cccc(OC(F)(F)F)c1 + O[N+](=O)[O-]: 25.7 | 24.7 | -18.1
COS(=O)(=O)c1ccc(Cl)c(OC(F)(F)F)c1 + Cl = COS(=O)(=O)c1cccc(OC(F)(F)F)c1 + ClCl: 25.8 | 25.8 | -18.9
COS(=O)(=O)c1cccc(OC(F)(F)F)c1[N+](=O)[O-] + O = COS(=O)(=O)c1cccc(OC(F)(F)F)c1 + O[N+](=O)[O-]: 16.5 | 15.3 | -11.2
CO + CP(C)c1cccc(S(=O)(=O)O)c1 = COS(=O)(=O)c1cccc(P(C)C)c1 + O: -5.7 | -4.2 | 3.1
COS(=O)(=O)c1cccc(P(C)C)c1[N+](=O)[O-] + O = COS(=O)(=O)c1cccc(P(C)C)c1 + O[N+](=O)[O-]: 20.3 | 18.6 | -13.6
CP(C)c1cccc(S(=O)(=O)OCCl)c1 + Cl = COS(=O)(=O)c1cccc(P(C)C)c1 + ClCl: 24.7 | 24.3 | -17.8
COS(=O)(=O)c1cccc(P(C)CCl)c1 + Cl = COS(=O)(=O)c1cccc(P(C)C)c1 + ClCl: 25.4 | 24.9 | -18.2
COS(=O)(=O)c1cc(P(C)C)ccc1[N+](=O)[O-] + O = COS(=O)(=O)c1cccc(P(C)C)c1 + O[N+](=O)[O-]: 20.9 | 19.5 | -14.3
COS(=O)(=O)c1cccc(P(C)C)c1Cl + Cl = COS(=O)(=O)c1cccc(P(C)C)c1 + ClCl: 24.7 | 23.5 | -17.3
COS(=O)(=O)c1ccc(Cl)c(P(C)C)c1 + Cl = COS(=O)(=O)c1cccc(P(C)C)c1 + ClCl: 28.0 | 27.5 | -20.2